Computed conformers (gas phase, atoms numbered as in the SMILES, hydrogens last, machine-learned potential, ±0.1 kcal/mol):

**C=C(C)c1cccc(/C=C/C2CC2)c1**

conformer  shape                                                      energy above the lowest (kcal/mol)
1          C1-C2-C4-C5 29°; C7-C8-C9-C10 -169°; C9-C10-C11-C12 19°    0.00
2          C1-C2-C4-C5 -148°; C7-C8-C9-C10 10°; C9-C10-C11-C12 89°    0.00
3          C1-C2-C4-C5 -151°; C7-C8-C9-C10 -7°; C9-C10-C11-C12 -89°   0.01
4          C1-C2-C4-C5 -32°; C7-C8-C9-C10 8°; C9-C10-C11-C12 19°      0.06
5          C1-C2-C4-C5 151°; C7-C8-C9-C10 -163°; C9-C10-C11-C12 -89°  0.19

**C=C(C)c1cccc(/C=C/OC(F)(F)F)c1**

conformer  shape                                                                            energy above the lowest (kcal/mol)
1          C1-C2-C4-C5 -29°; C7-C8-C9-C10 159°; C9-C10-O11-C12 165°; C10-O11-C12-F13 -59°   0.00
2          C1-C2-C4-C5 -148°; C7-C8-C9-C10 161°; C9-C10-O11-C12 167°; C10-O11-C12-F13 61°   0.01
3          C1-C2-C4-C5 -149°; C7-C8-C9-C10 16°; C9-C10-O11-C12 -163°; C10-O11-C12-F13 -61°  0.01
4          C1-C2-C4-C5 30°; C7-C8-C9-C10 -18°; C9-C10-O11-C12 168°; C10-O11-C12-F13 -59°    0.04
5          C1-C2-C4-C5 147°; C7-C8-C9-C10 161°; C9-C10-O11-C12 166°; C10-O11-C12-F13 -180°  0.05

**C=C(C)c1cccc(/C=C\OC(F)(F)F)c1**

conformer  shape                                                                             energy above the lowest (kcal/mol)
1          C1-C2-C4-C5 -28°; C7-C8-C9-C10 -177°; C9-C10-O11-C12 -175°; C10-O11-C12-F13 60°   0.00
2          C1-C2-C4-C5 23°; C7-C8-C9-C10 175°; C9-C10-O11-C12 -177°; C10-O11-C12-F13 59°     0.01
3          C1-C2-C4-C5 -153°; C7-C8-C9-C10 172°; C9-C10-O11-C12 -170°; C10-O11-C12-F13 180°  0.13
4          C1-C2-C4-C5 151°; C7-C8-C9-C10 -5°; C9-C10-O11-C12 -173°; C10-O11-C12-F13 -180°   0.18
5          C1-C2-C4-C5 150°; C7-C8-C9-C10 -3°; C9-C10-O11-C12 175°; C10-O11-C12-F13 180°     0.18

**C=C(C)c1cccc(/C=C/SC)c1**

conformer  shape                                                       energy above the lowest (kcal/mol)
1          C1-C2-C4-C5 150°; C7-C8-C9-C10 -164°; C9-C10-S11-C12 -148°  0.00
2          C1-C2-C4-C5 29°; C7-C8-C9-C10 -15°; C9-C10-S11-C12 151°     0.02
3          C1-C2-C4-C5 -30°; C7-C8-C9-C10 -164°; C9-C10-S11-C12 -150°  0.04
4          C1-C2-C4-C5 -25°; C7-C8-C9-C10 -159°; C9-C10-S11-C12 -145°  0.05
5          C1-C2-C4-C5 31°; C7-C8-C9-C10 11°; C9-C10-S11-C12 -148°     0.09